Electron affinities of radicals, computed (gas phase, 298.15 K, machine-learned potential, ±2 kJ/mol)

| radical | anion | electron affinity (kJ/mol) |
| --- | --- | --- |
| CO[CH]S(C)=O | CO[CH-]S(C)=O | 134.3 |
| CO[CH]S(C)(=O)=O | CO[CH-]S(C)(=O)=O | 173.3 |
| [CH2]C(=O)NCOCc1ccc(OC)cc1 | [CH2-]C(=O)NCOCc1ccc(OC)cc1 | 178.5 |
| [CH2]S(=O)COC | [CH2-]S(=O)COC | 184.1 |
| COc1ccc(COC[CH]C(=O)O)cc1 | COc1ccc(COC[CH-]C(=O)O)cc1 | 194.3 |
| [CH2]S(=O)(=O)COC | [CH2-]S(=O)(=O)COC | 225.4 |
| COc1ccc(COC[N]C(C)=O)cc1 | COc1ccc(COC[N-]C(C)=O)cc1 | 293.3 |
| COc1ccc(COCCC([O])=O)cc1 | COc1ccc(COCCC(=O)[O-])cc1 | 345.8 |